Bond dissociation enthalpies, calculated (gas phase, 298.15 K, some bonds left out, from a machine-learned potential, ±0.5 kcal/mol):

**NCCC(N)(O)c1ccc(N)cc1**

| bond | radicals formed | bond dissociation enthalpy (kcal/mol) |
| --- | --- | --- |
| C-N | [NH2] + [CH2]CC(N)(O)c1ccc(N)cc1 | 88.9 |
| C-C | [CH2]N + [CH2]C(N)(O)c1ccc(N)cc1 | 87.0 |
| C-C | [CH2]CN + N[C](O)c1ccc(N)cc1 | 79.7 |
| C-N | NCC[C](O)c1ccc(N)cc1 + [NH2] | 76.8 |
| C-O | NCC[C](N)c1ccc(N)cc1 + [OH] | 87.2 |
| C-C | NCC[C](N)O + Nc1cc[c]cc1 | 99.1 |
| C-N | NCCC(N)(O)c1cc[c]cc1 + [NH2] | 104.0 |
| N-H | [NH]CCC(N)(O)c1ccc(N)cc1 + [H] | 100.3 |
| C-H | N[CH]CC(N)(O)c1ccc(N)cc1 + [H] | 93.0 |
| C-H | NC[CH]C(N)(O)c1ccc(N)cc1 + [H] | 100.9 |
| N-H | [NH]C(O)(CCN)c1ccc(N)cc1 + [H] | 102.3 |
| O-H | NCCC(N)([O])c1ccc(N)cc1 + [H] | 108.9 |
| C-H | NCCC(N)(O)c1[c]cc(N)cc1 + [H] | 112.5 |
| C-H | NCCC(N)(O)c1c[c]c(N)cc1 + [H] | 112.8 |
| N-H | [NH]c1ccc(C(N)(O)CCN)cc1 + [H] | 90.2 |

**CSc1cc(NC(C)=O)on1**

| bond | radicals formed | bond dissociation enthalpy (kcal/mol) |
| --- | --- | --- |
| C-S | [CH3] + CC(=O)Nc1cc([S])no1 | 72.7 |
| C-S | C[S] + CC(=O)Nc1c[c]no1 | 91.5 |
| C-N | CSc1c[c]on1 + CC([NH])=O | 117.5 |
| C-N | CSc1cc([NH])on1 + C[C]=O | 79.1 |
| C-C | CSc1cc(N[C]=O)on1 + [CH3] | 90.3 |
| C-H | [CH2]Sc1cc(NC(C)=O)on1 + [H] | 95.8 |
| C-H | CSc1[c]c(NC(C)=O)on1 + [H] | 123.2 |
| N-H | CSc1cc([N]C(C)=O)on1 + [H] | 94.6 |
| C-H | [CH2]C(=O)Nc1cc(SC)no1 + [H] | 97.9 |

**CSc1cc(Cl)on1**

| bond | radicals formed | bond dissociation enthalpy (kcal/mol) |
| --- | --- | --- |
| C-S | [CH3] + [S]c1cc(Cl)on1 | 73.2 |
| C-S | C[S] + Clc1c[c]no1 | 91.8 |
| C-Cl | CSc1c[c]on1 + [Cl] | 99.2 |
| C-H | [CH2]Sc1cc(Cl)on1 + [H] | 96.2 |
| C-H | CSc1[c]c(Cl)on1 + [H] | 122.8 |

**COC1CCCCC1C(C)=O**

| bond | radicals formed | bond dissociation enthalpy (kcal/mol) |
| --- | --- | --- |
| C-O | [CH3] + CC(=O)C1CCCCC1[O] | 84.3 |
| C-O | C[O] + CC(=O)C1[CH]CCCC1 | 87.7 |
| C-C | COC1[CH]CCCC1 + C[C]=O | 83.9 |
| C-C | COC1CCCCC1[C]=O + [CH3] | 85.1 |
| C-H | [CH2]OC1CCCCC1C(C)=O + [H] | 95.7 |
| C-H | CO[C]1CCCCC1C(C)=O + [H] | 96.8 |
| C-H | COC1[CH]CCCC1C(C)=O + [H] | 99.6 |
| C-H | COC1C[CH]CCC1C(C)=O + [H] | 99.1 |
| C-H | COC1CC[CH]CC1C(C)=O + [H] | 99.1 |
| C-H | COC1CCC[CH]C1C(C)=O + [H] | 99.7 |
| C-H | COC1CCCC[C]1C(C)=O + [H] | 94.1 |
| C-H | [CH2]C(=O)C1CCCCC1OC + [H] | 96.3 |

**FC(F)(F)c1ccc2cc(Br)cnc2c1**

| bond | radicals formed | bond dissociation enthalpy (kcal/mol) |
| --- | --- | --- |
| C-F | [F] + F[C](F)c1ccc2cc(Br)cnc2c1 | 117.8 |
| C-C | F[C](F)F + Brc1cnc2c[c]ccc2c1 | 110.2 |
| C-Br | FC(F)(F)c1ccc2c[c]cnc2c1 + [Br] | 81.9 |
| C-H | FC(F)(F)c1[c]cc2cc(Br)cnc2c1 + [H] | 114.6 |
| C-H | FC(F)(F)c1c[c]c2cc(Br)cnc2c1 + [H] | 113.7 |
| C-H | FC(F)(F)c1ccc2[c]c(Br)cnc2c1 + [H] | 114.1 |
| C-H | FC(F)(F)c1ccc2cc(Br)[c]nc2c1 + [H] | 107.8 |
| C-H | FC(F)(F)c1[c]c2ncc(Br)cc2cc1 + [H] | 116.8 |

**C#CC1CC1OCC**

| bond | radicals formed | bond dissociation enthalpy (kcal/mol) |
| --- | --- | --- |
| C-C | [C]#C + CCOC1[CH]C1 | 135.0 |
| C-O | C#CC1[CH]C1 + CC[O] | 96.4 |
| C-C | C#CC1CC1O[CH2] + [CH3] | 88.4 |
| C-H | [C]#CC1CC1OCC + [H] | 130.3 |
| C-H | C#C[C]1CC1OCC + [H] | 100.0 |
| C-H | C#CC1[CH]C1OCC + [H] | 109.4 |
| C-H | C#CC1C[C]1OCC + [H] | 102.8 |
| C-H | C#CC1CC1O[CH]C + [H] | 95.9 |
| C-H | C#CC1CC1OC[CH2] + [H] | 102.6 |

**ON=Cc1cnsc1**

| bond | radicals formed | bond dissociation enthalpy (kcal/mol) |
| --- | --- | --- |
| N-O | [OH] + [N]=Cc1cnsc1 | 63.4 |
| C-C | [CH]=NO + [c]1cnsc1 | 115.2 |
| O-H | [O]N=Cc1cnsc1 + [H] | 83.1 |
| C-H | ON=[C]c1cnsc1 + [H] | 105.2 |
| C-H | ON=Cc1[c]nsc1 + [H] | 110.8 |
| C-H | ON=Cc1[c]snc1 + [H] | 117.2 |

**CN(C)c1cccnc1C(C)(C)C**

| bond | radicals formed | bond dissociation enthalpy (kcal/mol) |
| --- | --- | --- |
| C-N | [CH3] + C[N]c1cccnc1C(C)(C)C | 67.0 |
| C-N | C[N]C + CC(C)(C)c1[c]cccn1 | 87.7 |
| C-C | CN(C)c1[c]nccc1 + C[C](C)C | 87.4 |
| C-C | C[C](C)c1ncccc1N(C)C + [CH3] | 74.4 |
| C-H | [CH2]N(C)c1cccnc1C(C)(C)C + [H] | 92.2 |
| C-H | CN(C)c1[c]ccnc1C(C)(C)C + [H] | 111.3 |
| C-H | CN(C)c1c[c]cnc1C(C)(C)C + [H] | 112.3 |
| C-H | CN(C)c1cc[c]nc1C(C)(C)C + [H] | 106.5 |
| C-H | [CH2]C(C)(C)c1ncccc1N(C)C + [H] | 101.2 |